Conformers (calculated, gas phase, atoms numbered as in the SMILES, hydrogens last, ±0.4 kJ/mol)

C[C@@H](c1nccnc1O)[C@@H]1C[C@H]2[C@@H](N)CN[C@@H]2C1

conformer	shape	energy above the lowest (kJ/mol)
1	C1-C2-C3-N4 76°; N7-C8-O9-H25 0°; C1-C2-C10-C11 178°; C12-C13-N14-H31 168°	0.0
2	C1-C2-C3-N4 -117°; N7-C8-O9-H25 0°; C1-C2-C10-C11 177°; C12-C13-N14-H31 -70°	0.6
3	C1-C2-C3-N4 44°; N7-C8-O9-H25 0°; C1-C2-C10-C11 -66°; C12-C13-N14-H31 -74°	1.8
4	C1-C2-C3-N4 26°; N7-C8-O9-H25 0°; C1-C2-C10-C11 58°; C12-C13-N14-H31 -74°	2.1
5	C1-C2-C3-N4 -117°; N7-C8-O9-H25 0°; C1-C2-C10-C11 177°; C12-C13-N14-H31 54°	4.2

C[C@@H](c1nccnc1O)[C@@H]1C[C@H]2[C@H](C1)NC[C@@H]2N

conformer	shape	energy above the lowest (kJ/mol)
1	C1-C2-C3-N4 56°; N7-C8-O9-H25 -1°; C1-C2-C10-C11 -173°; C16-C17-N18-H37 178°	0.0
2	C1-C2-C3-N4 43°; N7-C8-O9-H25 -1°; C1-C2-C10-C11 -58°; C16-C17-N18-H37 178°	0.9
3	C1-C2-C3-N4 44°; N7-C8-O9-H25 -1°; C1-C2-C10-C11 -57°; C16-C17-N18-H37 -56°	2.8
4	C1-C2-C3-N4 44°; N7-C8-O9-H25 -1°; C1-C2-C10-C11 -57°; C16-C17-N18-H37 180°	2.9
5	C1-C2-C3-N4 -114°; N7-C8-O9-H25 0°; C1-C2-C10-C11 -170°; C16-C17-N18-H37 -54°	4.2

C[C@@H](c1nccnc1O)[C@@H]1C[C@H]2[C@H](N)CN[C@@H]2C1

conformer	shape	energy above the lowest (kJ/mol)
1	C1-C2-C3-N4 73°; N7-C8-O9-H25 0°; C1-C2-C10-C11 178°; C12-C13-N14-H31 65°	0.0
2	C1-C2-C3-N4 44°; N7-C8-O9-H25 1°; C1-C2-C10-C11 -66°; C12-C13-N14-H31 65°	1.7
3	C1-C2-C3-N4 69°; N7-C8-O9-H25 0°; C1-C2-C10-C11 178°; C12-C13-N14-H31 -177°	3.1
4	C1-C2-C3-N4 43°; N7-C8-O9-H25 1°; C1-C2-C10-C11 -65°; C12-C13-N14-H31 -60°	4.1
5	C1-C2-C3-N4 25°; N7-C8-O9-H25 -1°; C1-C2-C10-C11 59°; C12-C13-N14-H31 -62°	4.1

C[C@@H](c1nccnc1O)[C@H]1C[C@@H]2[C@H](C1)NC[C@@H]2N

conformer	shape	energy above the lowest (kJ/mol)
1	C1-C2-C3-N4 62°; N7-C8-O9-H25 0°; C1-C2-C10-C11 63°; C16-C17-N18-H37 74°	0.0
2	C1-C2-C3-N4 57°; N7-C8-O9-H25 0°; C1-C2-C10-C11 62°; C16-C17-N18-H37 67°	0.2
3	C1-C2-C3-N4 52°; N7-C8-O9-H25 0°; C1-C2-C10-C11 61°; C16-C17-N18-H37 -67°	0.4
4	C1-C2-C3-N4 28°; N7-C8-O9-H25 -1°; C1-C2-C10-C11 -56°; C16-C17-N18-H37 66°	4.0
5	C1-C2-C3-N4 -117°; N7-C8-O9-H25 0°; C1-C2-C10-C11 64°; C16-C17-N18-H37 -179°	4.1

CC(=O)N[C@@]1(N)CC[C@@](F)([N+](=O)[O-])C[C@H]1/N=N\C1(B(O)O)CNC1

conformer	shape	energy above the lowest (kJ/mol)
1	C1-C2-N4-C5 168°; C2-N4-C5-N6 -75°; N4-C5-N6-H29 -63°; C8-C9-N11-O12 58°; C14-C15-N16-N17 -107°; N4 on C5 axial; N6 on C5 equatorial; F10 on C9 axial; N11 on C9 equatorial; N16 on C15 equatorial	0.0
2	C1-C2-N4-C5 173°; C2-N4-C5-N6 51°; N4-C5-N6-H29 -50°; C8-C9-N11-O12 74°; C14-C15-N16-N17 -97°; hydrogen bond N6-H···O3 2.17 Å	4.9

N#Cc1cccc(CCO)c1

conformer	shape	energy above the lowest (kJ/mol)
1	C6-C7-C8-C9 94°; C7-C8-C9-O10 -63°; C8-C9-O10-H19 66°	0.0
2	C6-C7-C8-C9 82°; C7-C8-C9-O10 -66°; C8-C9-O10-H19 175°	2.2
3	C6-C7-C8-C9 102°; C7-C8-C9-O10 68°; C8-C9-O10-H19 -173°	2.9
4	C6-C7-C8-C9 89°; C7-C8-C9-O10 -180°; C8-C9-O10-H19 -179°	3.3
5	C6-C7-C8-C9 -85°; C7-C8-C9-O10 177°; C8-C9-O10-H19 67°	4.2